Isomers (calculated, isolated molecules, 298.15 K)

C10H15F3O (±0.01 eV):

isomer,relative enthalpy (eV)
C=C[C@@H](CC)C[C@H](C=C)OC(F)(F)F,0.000
C=C[C@@H](CC)C[C@@H](C=C)OC(F)(F)F,0.021

C8H7N3O4 (±0.011 eV):

isomer,relative enthalpy (eV)
C#C/C(=N\O)[C@@H](C)c1nnoc1C(=O)O,0.000
C#C/C(=N/O)[C@@H](C)c1nnoc1C(=O)O,0.017

C11H14N4O5S (±0.013 eV):

isomer,relative enthalpy (eV)
CC(=O)[C@@]1(NC(=O)Nc2ncno2)CCCS[C@H]1C(=O)O,0.000
CC(=O)[C@@]1(NC(=O)Nc2ncno2)CCCS[C@@H]1C(=O)O,0.189

C13H12N2O2 (±0.012 eV):

isomer,relative enthalpy (eV)
O/N=C/c1cccc(COc2ccncc2)c1,0.000
O/N=C\c1cccc(COc2ccncc2)c1,0.091

C12H13NO5 (±0.012 eV):

isomer,relative enthalpy (eV)
COC[C@@H]1C(=O)OC[C@H]1c1ccc([N+](=O)[O-])cc1,0.005
COC[C@@H]1C(=O)OC[C@@H]1c1ccc([N+](=O)[O-])cc1,0.000

C9H18ClNO (±0.02 eV):

isomer,relative enthalpy (eV)
CO/C(CCCl)=N/CC(C)(C)C,1.132
CO/C(CC(C)(C)C)=N/CCCl,1.143
CC(C)[C@@H]1CN[C@H](C[C@@H](O)Cl)C1,0.710
CC(=O)N[C@@H](Cl)CCC(C)(C)C,0.000
CC(C)(C)[C@@H](CCl)CCC(N)=O,0.054
CCOC[C@@H](C)[C@@H]1C[C@@H](Cl)CN1,1.320